**Calculated isomers (isolated molecules, 298.15 K, from a machine-learned potential, ±0.2 kcal/mol)**

**C10H10N2O3**

{"isomer": "C/C=N\\C(=O)Cc1ccc([N+](=O)[O-])cc1", "enthalpy_above_the_lowest_of_these_kcal_per_mol": 0.5}
{"isomer": "C/C=N/C(=O)Cc1ccc([N+](=O)[O-])cc1", "enthalpy_above_the_lowest_of_these_kcal_per_mol": 0.0}

**C7H8N2O2**

{"isomer": "COc1ncc(C(C)=O)cn1", "enthalpy_above_the_lowest_of_these_kcal_per_mol": 19.7}
{"isomer": "CC(=O)c1cnc(CO)nc1", "enthalpy_above_the_lowest_of_these_kcal_per_mol": 19.3}
{"isomer": "CCc1cnc(C(=O)O)nc1", "enthalpy_above_the_lowest_of_these_kcal_per_mol": 5.3}
{"isomer": "COc1ncccc1C(N)=O", "enthalpy_above_the_lowest_of_these_kcal_per_mol": 4.0}
{"isomer": "CCc1ncc(C(=O)O)cn1", "enthalpy_above_the_lowest_of_these_kcal_per_mol": 0.0}

**C6H11N5O3S**

{"isomer": "C[C@H](O)/C(=C(\\N)c1nn[nH]n1)S(C)(=O)=O", "enthalpy_above_the_lowest_of_these_kcal_per_mol": 2.6}
{"isomer": "C[C@H](O)/C(=C(/N)c1nn[nH]n1)S(C)(=O)=O", "enthalpy_above_the_lowest_of_these_kcal_per_mol": 0.0}